Conformers (calculated, gas phase, atoms numbered as in the SMILES, hydrogens last, machine-learned potential, ±0.1 kcal/mol)

N#CCNC(=S)N[SiH3]:

| conformer | shape | ΔE (kcal/mol) |
| --- | --- | --- |
| 1 | C2-C3-N4-C5 -175°; C3-N4-C5-S6 4°; N4-C5-N7-Si8 -179° | 0.00 |
| 2 | C2-C3-N4-C5 86°; C3-N4-C5-S6 9°; N4-C5-N7-Si8 -178° | 0.27 |
| 3 | C2-C3-N4-C5 76°; C3-N4-C5-S6 166°; N4-C5-N7-Si8 179° | 1.85 |
| 4 | C2-C3-N4-C5 179°; C3-N4-C5-S6 -4°; N4-C5-N7-Si8 18° | 2.58 |
| 5 | C2-C3-N4-C5 81°; C3-N4-C5-S6 7°; N4-C5-N7-Si8 -18° | 2.97 |

CP(C)[C@@H]1CCCCN1C(=O)O[C@@H]1CCC[C@H](N[C@@H]2C[C@H]2N)CO1:

| conformer | shape | ΔE (kcal/mol) |
| --- | --- | --- |
| 1 | C1-P2-C4-C5 88°; C8-N9-C10-O11 176°; N9-C10-O12-C13 -166°; C10-O12-C13-C14 -156°; C16-C17-N18-C19 -57° | 0.00 |
| 2 | C1-P2-C4-C5 -73°; C8-N9-C10-O11 1°; N9-C10-O12-C13 -179°; C10-O12-C13-C14 -94°; C16-C17-N18-C19 63° | 1.08 |
| 3 | C1-P2-C4-C5 -178°; C8-N9-C10-O11 -178°; N9-C10-O12-C13 -178°; C10-O12-C13-C14 -85°; C16-C17-N18-C19 -58° | 1.64 |
| 4 | C1-P2-C4-C5 -89°; C8-N9-C10-O11 -167°; N9-C10-O12-C13 179°; C10-O12-C13-C14 -84°; C16-C17-N18-C19 60° | 3.29 |
| 5 | C1-P2-C4-C5 -174°; C8-N9-C10-O11 178°; N9-C10-O12-C13 174°; C10-O12-C13-C14 66°; C16-C17-N18-C19 -60° | 3.35 |

CP(C)[C@@H]1CCCCN1C(=O)O[C@@H]1CCC[C@H](N[C@H]2C[C@@H]2N)CO1:

| conformer | shape | ΔE (kcal/mol) |
| --- | --- | --- |
| 1 | C1-P2-C4-C5 -175°; C8-N9-C10-O11 -178°; N9-C10-O12-C13 -174°; C10-O12-C13-C14 -109°; C16-C17-N18-C19 63° | 0.00 |
| 2 | C1-P2-C4-C5 -73°; C8-N9-C10-O11 179°; N9-C10-O12-C13 174°; C10-O12-C13-C14 64°; C16-C17-N18-C19 170° | 1.77 |
| 3 | C1-P2-C4-C5 92°; C8-N9-C10-O11 176°; N9-C10-O12-C13 -167°; C10-O12-C13-C14 -156°; C16-C17-N18-C19 62° | 2.10 |
| 4 | C1-P2-C4-C5 14°; C8-N9-C10-O11 -167°; N9-C10-O12-C13 -179°; C10-O12-C13-C14 -85°; C16-C17-N18-C19 63° | 3.28 |
| 5 | C1-P2-C4-C5 11°; C8-N9-C10-O11 -163°; N9-C10-O12-C13 -174°; C10-O12-C13-C14 -124°; C16-C17-N18-C19 162° | 3.87 |

CP(C)[C@@H]1CCCCN1C(=O)O[C@H]1CCC[C@@H](N[C@@H]2C[C@@H]2N)CO1:

| conformer | shape | ΔE (kcal/mol) |
| --- | --- | --- |
| 1 | C1-P2-C4-C5 -69°; C8-N9-C10-O11 0°; N9-C10-O12-C13 169°; C10-O12-C13-C14 164°; C16-C17-N18-C19 -50° | 0.00 |
| 2 | C1-P2-C4-C5 -168°; C8-N9-C10-O11 -7°; N9-C10-O12-C13 167°; C10-O12-C13-C14 170°; C16-C17-N18-C19 -168° | 4.97 |
| 3 | C1-P2-C4-C5 -74°; C8-N9-C10-O11 -180°; N9-C10-O12-C13 171°; C10-O12-C13-C14 163°; C16-C17-N18-C19 -69° | 5.17 |
| 4 | C1-P2-C4-C5 19°; C8-N9-C10-O11 -170°; N9-C10-O12-C13 179°; C10-O12-C13-C14 85°; C16-C17-N18-C19 -160° | 8.14 |
| 5 | C1-P2-C4-C5 -82°; C8-N9-C10-O11 -173°; N9-C10-O12-C13 167°; C10-O12-C13-C14 163°; C16-C17-N18-C19 -69° | 8.41 |